Computed proton affinities (gas phase, 298.15 K, ±0.4 kcal/mol)

**C=CCC(C)C#N**

ion formed: atom | proton affinity (kcal/mol)
- C=CCC(C)C#[NH+]: N | 193.8

**OCPCCl**

- OC[PH2+]CCl: P | 205.6
- [OH2+]CPCCl: O | 191.0

**N#CC(O)CC(N)=O**

- N#CC(O)CC(N)=[OH+]: O | 205.6
- [NH+]#CC(O)CC(N)=O: N | 193.5

**O=COC(F)(F)F**

- [OH+]=COC(F)(F)F: O | 169.4

**CSc1cnc(C)nc1**

- CSc1cnc(C)[nH+]c1: N | 220.6
- C[SH+]c1cnc(C)nc1: S | 192.3

**NC(CS)[N+](=O)[O-]**

- [NH3+]C(CS)[N+](=O)[O-]: N | 200.6

**NC1CC(=O)N(O)C1**

- NC1CC(=[OH+])N(O)C1: O | 212.4
- [NH3+]C1CC(=O)N(O)C1: N | 209.6

**C#CC=CN(C)C**

- C#CC=C[NH+](C)C: N | 219.9

**NCSCF**

- [NH3+]CSCF: N | 214.3

**COC1COC(N)C1**

- COC1COC([NH3+])C1: N | 226.4